# Geometry and vibrations (computed, isolated molecules, Å, at the energy minimum)

## Cl[C@@]1(Nc2ccnnc2)CCCCNC1, C10H15ClN4

Harmonic vibrations (cm^-1): 45, 65, 84, 98, 144, 194, 209, 231, 277, 294, 308, 374, 392, 409, 424, 475, 500, 513, 548, 566, 639, 678, 697, 753, 761, 793, 840, 849, 877, 896, 917, 936, 940, 982, 990, 1010, 1028, 1047, 1064, 1085, 1111, 1120, 1152, 1186, 1196, 1208, 1242, 1279, 1291, 1311, 1315, 1331, 1349, 1357, 1383, 1395, 1397, 1408, 1431, 1480, 1486, 1490, 1497, 1500, 1505, 1515, 1520, 1615, 1630, 2978, 3006, 3037, 3056, 3059, 3075, 3089, 3102, 3104, 3116, 3177, 3196, 3218, 3552, 3567
Zero-point energy: 6.879 eV
Entropy at 298.15 K (vibrations below 60 cm^-1 counted as 60): 480.4 J/(mol K)
Rotational constants (GHz): 0.864, 0.379, 0.319

30
Cl[C@@]1(Nc2ccnnc2)CCCCNC1 C10H15ClN4
N -2.8514 -2.8199 0.2279
H 0.5910 -0.4402 1.1650
H 1.6613 -0.7398 -1.6753
H 1.1256 3.1306 -0.1951
C 2.5610 0.3028 0.7150
H -1.0312 1.2114 0.3221
C 0.8640 -0.7898 -0.9310
N -1.2193 0.4386 -0.3012
C -0.1662 0.2980 -1.2625
H 3.5102 -0.1719 0.4571
H -3.7236 -1.4102 3.0068
C 1.4136 -0.6863 0.4940
H 3.0794 2.3618 0.4216
H 0.3877 -1.7598 -1.0568
C -2.5233 -0.4255 1.5209
H 2.9064 1.4593 -1.0729
H 1.1471 1.6365 -2.2825
Cl -0.8598 -0.0977 -2.8988
C -2.1514 -1.8392 -0.3319
H -1.7702 -2.0595 -1.3171
C 2.4722 1.6063 -0.0760
C 0.4573 1.6835 -1.4329
C -1.9281 -0.5926 0.2782
N -3.4048 -2.6609 1.4274
H 2.6081 0.5308 1.7806
H 1.7564 -1.6756 0.7979
H -0.3474 2.3739 -1.6834
H -2.4263 0.5009 2.0714
N 1.1069 2.1224 -0.2085
C -3.2454 -1.4879 2.0401

## O=C(NC1CCCCC1)c1ccnnn1, C10H14N4O

Harmonic vibrations (cm^-1): 27, 41, 64, 76, 147, 158, 217, 233, 279, 332, 342, 353, 424, 437, 441, 472, 489, 585, 593, 683, 716, 742, 801, 811, 818, 860, 875, 896, 908, 928, 948, 970, 997, 1019, 1020, 1052, 1073, 1085, 1095, 1120, 1129, 1151, 1183, 1204, 1225, 1270, 1290, 1292, 1302, 1324, 1344, 1360, 1374, 1388, 1389, 1392, 1414, 1429, 1488, 1492, 1494, 1499, 1512, 1565, 1581, 1621, 1744, 3010, 3019, 3020, 3027, 3029, 3053, 3079, 3081, 3083, 3086, 3092, 3203, 3231, 3587
Zero-point energy: 6.583 eV
Entropy at 298.15 K (vibrations below 60 cm^-1 counted as 60): 477.8 J/(mol K)
Rotational constants (GHz): 1.821, 0.259, 0.242

29
O=C(NC1CCCCC1)c1ccnnn1 C10H14N4O
H -1.9860 -2.4302 3.4750
N 2.9245 3.0336 -1.9758
C -1.0140 0.4302 1.7790
O -0.3711 -0.2472 -2.3444
H -1.4840 1.3907 1.5631
H -1.5559 -0.4154 -0.1214
C -0.9440 -2.5045 1.5823
C 1.2955 1.4327 -2.2754
N 3.1091 3.1244 -3.2787
H 0.8332 0.8426 -4.2855
H 0.8655 1.2183 0.1434
H 0.9266 -1.4797 1.2650
H -1.8580 -2.7110 1.0181
H 2.5957 2.4981 -5.1579
H -0.0931 0.6355 2.3358
H -0.3996 -1.6797 3.4903
C 0.2970 0.4974 -1.6429
C -0.6533 -0.2685 0.4762
C -1.9317 -0.4445 2.6272
C -1.3056 -1.8099 2.8906
C 1.4350 1.4729 -3.6492
H 0.2056 -2.1100 -0.2157
H -2.1598 0.0596 3.5667
N 2.0300 2.2008 -1.4688
C -0.0206 -1.6326 0.7381
H -2.8811 -0.5802 2.1013
N 0.2271 0.5803 -0.3073
C 2.3831 2.3633 -4.1072
H -0.4703 -3.4667 1.7784

## COC[P@@H]Cc1cccs1, C7H11OPS

Harmonic vibrations (cm^-1): 25, 49, 104, 110, 131, 187, 238, 267, 288, 332, 399, 495, 555, 590, 667, 692, 704, 716, 759, 771, 827, 848, 871, 904, 916, 967, 1003, 1055, 1092, 1118, 1148, 1184, 1197, 1221, 1246, 1261, 1288, 1348, 1394, 1465, 1468, 1479, 1490, 1499, 1515, 1575, 2397, 2982, 2999, 3024, 3059, 3062, 3129, 3140, 3207, 3223, 3255
Zero-point energy: 4.521 eV
Entropy at 298.15 K (vibrations below 60 cm^-1 counted as 60): 438.9 J/(mol K)
Rotational constants (GHz): 1.466, 0.748, 0.557

21
COC[P@@H]Cc1cccs1 C7H11OPS
C -0.5489 0.0723 -1.7983
C 1.8658 0.9772 1.4514
H 2.5286 -1.2826 -0.0891
O -1.2112 -1.1104 -1.4079
H 0.8677 -1.8828 -0.1423
H -0.7842 0.8904 -1.1058
H -2.8157 -0.1443 -0.5236
H 2.8533 1.2237 1.0900
H -0.8645 0.3870 -2.8005
C -2.6028 -0.9034 -1.2819
H 1.2815 -1.3094 -2.6147
H -3.0397 -0.5870 -2.2334
H -0.7563 1.4980 3.4863
P 1.2786 -0.1408 -1.8180
H 1.6178 2.5206 3.0208
C 1.1290 -0.0578 0.9415
S -0.3957 -0.1625 1.7349
H -3.0437 -1.8490 -0.9800
C 1.1979 1.6795 2.4917
C -0.0404 1.1679 2.7531
C 1.4828 -0.9868 -0.1741

## NC(=O)/C(C[N+](=O)[O-])=N\O, C3H5N3O4

Harmonic vibrations (cm^-1): 36, 50, 78, 120, 285, 308, 317, 326, 363, 407, 418, 471, 530, 598, 629, 681, 712, 753, 830, 930, 949, 1038, 1123, 1215, 1260, 1347, 1396, 1412, 1436, 1458, 1619, 1623, 1694, 1755, 3120, 3190, 3601, 3746, 3839
Zero-point energy: 2.831 eV
Entropy at 298.15 K (vibrations below 60 cm^-1 counted as 60): 412.7 J/(mol K)
Rotational constants (GHz): 2.200, 0.990, 0.807

15
NC(=O)/C(C[N+](=O)[O-])=N\O C3H5N3O4
C 1.2156 0.9842 -0.1554
O -1.6275 -0.5171 -1.7827
H -1.6853 -0.5684 -2.7396
O -0.4238 0.4490 1.9437
H 1.6425 1.2961 -1.1033
C -0.0848 0.2822 -0.3636
N -0.4022 0.1119 -1.5912
C -0.8223 -0.0589 0.9108
N 2.2230 0.0616 0.4691
H -2.3226 -1.1397 1.7041
N -1.8579 -0.9129 0.8439
H 1.1261 1.8224 0.5264
O 1.9686 -1.1312 0.4862
O 3.2410 0.5807 0.8866
H -2.1905 -1.2600 -0.0350

## CC(=O)C[C@@H](N)CF, C5H10FNO

Harmonic vibrations (cm^-1): 54, 86, 113, 144, 150, 270, 318, 337, 368, 452, 483, 523, 622, 826, 842, 898, 927, 973, 1006, 1027, 1076, 1122, 1181, 1200, 1226, 1271, 1299, 1320, 1392, 1402, 1416, 1441, 1460, 1475, 1487, 1507, 1661, 1775, 3005, 3022, 3045, 3055, 3072, 3116, 3116, 3165, 3508, 3589
Zero-point energy: 4.142 eV
Entropy at 298.15 K (vibrations below 60 cm^-1 counted as 60): 397.2 J/(mol K)
Rotational constants (GHz): 4.942, 0.968, 0.882

18
CC(=O)C[C@@H](N)CF C5H10FNO
H 0.8596 -1.1121 -0.7438
H -1.8406 2.0331 -0.4516
H -1.6026 1.1373 0.8849
H -1.4997 -0.3673 -0.9269
H 1.8756 -0.5337 2.3988
H 1.2920 0.4068 0.0273
H 1.9867 -2.0019 1.4437
O -0.9996 -1.0209 1.6256
F -1.3695 1.5103 -2.7419
H 0.9609 -1.9707 2.9048
C -0.2858 0.9059 -2.1153
C 1.3112 -1.3999 2.0509
C 0.4746 -0.3059 -0.1104
N -1.1478 1.4973 0.0557
H 0.0635 0.1022 -2.7631
H 0.4899 1.6637 -2.0028
C -0.7109 0.3772 -0.7683
C 0.1424 -0.9214 1.2324